Proton affinities of CS(=O)(=O)CS(=O)(=O)NCCO, calculated (isolated molecules, 298.15 K, ±0.02 eV):

ion formed: atom; proton affinity (eV)
CS(=O)(=O)CS(=O)(=O)NCC[OH2+]: O; 8.932
CS(=O)(=[OH+])CS(=O)(=O)NCCO: O; 8.797
CS(=O)(=O)CS(=O)(=[OH+])NCCO: O; 8.592